# Acidities (computed, gas phase, 298.15 K, ±0.03 eV)

## CC(=O)Oc1cc(C#N)cc([N+](=O)[O-])c1

ion formed	atom	deprotonation enthalpy (eV)
[CH2-]C(=O)Oc1cc(C#N)cc([N+](=O)[O-])c1	C	14.919

## CC(=O)Oc1cc(C(C)=O)cc(C2CC2)c1

ion formed	atom	deprotonation enthalpy (eV)
[CH2-]C(=O)Oc1cc(C(C)=O)cc(C2CC2)c1	C	15.468
[CH2-]C(=O)c1cc(OC(C)=O)cc(C2CC2)c1	C	15.634